## Computed deprotonation enthalpies of CC(=O)NCC(=O)NCC=O (gas phase, 298.15 K, ±2 kJ/mol)

ion formed: atom, deprotonation enthalpy (kJ/mol)
CC(=O)NCC(=O)[N-]CC=O: N, 1425.2
CC(=O)[N-]CC(=O)NCC=O: N, 1431.9
CC(=O)NCC(=O)N[CH-]C=O: C, 1439.3
CC(=O)N[CH-]C(=O)NCC=O: C, 1495.7
[CH2-]C(=O)NCC(=O)NCC=O: C, 1499.7